## Bond dissociation enthalpies (computed, isolated molecules, 298.15 K, from a machine-learned potential, ±1.9 kJ/mol)

### C#CCC(=O)CO

bond: radicals formed, bond dissociation enthalpy (kJ/mol)
C-H: [C]#CCC(=O)CO + [H], 560
C-C: [C]#C + [CH2]C(=O)CO, 493
O-H: C#CCC(=O)C[O] + [H], 453
C-O: C#CCC([CH2])=O + [OH], 374
C-H: C#C[CH]C(=O)CO + [H], 351
C-C: C#CC[C]=O + [CH2]O, 349
C-H: C#CCC(=O)[CH]O + [H], 335
C-C: C#C[CH2] + O=[C]CO, 310

### CC(=O)NC1CCO1

N-H: CC(=O)[N]C1CCO1 + [H], 448
C-H: CC(=O)NC1[CH]CO1 + [H], 429
C-H: [CH2]C(=O)NC1CCO1 + [H], 412
C-N: CC([NH])=O + [CH]1CCO1, 408
C-H: CC(=O)NC1C[CH]O1 + [H], 402
C-H: CC(=O)N[C]1CCO1 + [H], 397
C-N: C[C]=O + [NH]C1CCO1, 397
C-C: [CH3] + O=[C]NC1CCO1, 370

### CC#CC=CC=NO

C-C: [C]#CC + [CH]=CC=NO, 584
C-C: [CH3] + [C]#CC=CC=NO, 513
C-C: [CH]=CC#CC + [CH]=NO, 479
C-H: CC#CC=[C]C=NO + [H], 446
C-H: CC#C[C]=CC=NO + [H], 425
C-H: CC#CC=C[C]=NO + [H], 421
C-H: [CH2]C#CC=CC=NO + [H], 364
O-H: CC#CC=CC=N[O] + [H], 351
N-O: CC#CC=CC=[N] + [OH], 265

### O=C(CO)NCCl

N-H: O=C(CO)[N]CCl + [H], 461
O-H: [O]CC(=O)NCCl + [H], 442
C-N: O=[C]CO + [NH]CCl, 410
C-N: [NH]C(=O)CO + [CH2]Cl, 398
C-H: O=C(CO)N[CH]Cl + [H], 397
C-O: [CH2]C(=O)NCCl + [OH], 389
C-C: O=[C]NCCl + [CH2]O, 363
C-H: O=C([CH]O)NCCl + [H], 352
C-Cl: [CH2]NC(=O)CO + [Cl], 326

### COCC(N)CC(=O)O

O-H: COCC(N)CC([O])=O + [H], 465
C-O: COCC(N)C[C]=O + [OH], 462
N-H: COCC([NH])CC(=O)O + [H], 429
C-H: [CH2]OCC(N)CC(=O)O + [H], 407
C-H: COCC(N)[CH]C(=O)O + [H], 404
C-H: CO[CH]C(N)CC(=O)O + [H], 402
C-C: [CH2]C(N)COC + O=[C]O, 397
C-H: COC[C](N)CC(=O)O + [H], 385
C-N: COC[CH]CC(=O)O + [NH2], 374
C-O: C[O] + [CH2]C(N)CC(=O)O, 367
C-O: [CH3] + NC(C[O])CC(=O)O, 355
C-C: [CH2]OC + N[CH]CC(=O)O, 340
C-C: COC[CH]N + [CH2]C(=O)O, 340

### COCNC(=O)CO

N-H: COC[N]C(=O)CO + [H], 458
O-H: COCNC(=O)C[O] + [H], 443
C-N: COC[NH] + O=[C]CO, 417
C-N: [CH2]OC + [NH]C(=O)CO, 407
C-H: [CH2]OCNC(=O)CO + [H], 406
C-H: CO[CH]NC(=O)CO + [H], 398
C-O: [CH2]C(=O)NCOC + [OH], 385
C-C: COCN[C]=O + [CH2]O, 359
C-O: [CH3] + [O]CNC(=O)CO, 355
C-H: COCNC(=O)[CH]O + [H], 355
C-O: C[O] + [CH2]NC(=O)CO, 347